# Bond lengths and angles of N#CCNC(=O)c1cccc(S)c1, calculated (isolated molecules, atoms numbered as in the SMILES, hydrogens last)

| bond | length (Å) |
| --- | --- |
| N1#C2 | 1.156 |
| C2-C3 | 1.473 |
| C3-N4 | 1.443 |
| N4-C5 | 1.372 |
| C5=O6 | 1.216 |
| C5-C7 | 1.493 |
| C7:C8 | 1.394 |
| C8:C9 | 1.390 |
| C9:C10 | 1.387 |
| C10:C11 | 1.397 |
| C11-S12 | 1.761 |
| C11:C13 | 1.391 |
| C13:C7 | 1.392 |

| angle | value (degrees) |
| --- | --- |
| N1-C2-C3 | 178.2 |
| C2-C3-N4 | 112.6 |
| C3-N4-C5 | 118.8 |
| N4-C5-O6 | 121.7 |
| N4-C5-C7 | 115.8 |
| O6-C5-C7 | 122.4 |
| C5-C7-C8 | 123.1 |
| C5-C7-C13 | 116.6 |
| C8-C7-C13 | 120.3 |
| C7-C8-C9 | 119.4 |
| C8-C9-C10 | 120.5 |
| C9-C10-C11 | 120.1 |
| C10-C11-S12 | 117.8 |
| C10-C11-C13 | 119.5 |